**Isomers (computed, isolated molecules, 298.15 K, ±0.02 eV)**

**C14H21N5OS**

isomer                                             enthalpy above the lowest of these (eV)
O=C(N[C@@]12NCCC[C@H]1SCc1[nH]ncc12)[C@H]1CCCN1    0.000
O=C(N[C@@]12NCCC[C@H]1SCc1[nH]ncc12)[C@@H]1CCCN1   0.013
O=C(N[C@@]12NCCC[C@@H]1SCc1[nH]ncc12)[C@@H]1CCCN1  0.139
O=C(N[C@@]12NCCC[C@@H]1SCc1[nH]ncc12)[C@H]1CCCN1   0.164

**C10H15NO2Si**

isomer                                   enthalpy above the lowest of these (eV)
CC(=O)NCO[SiH2]Cc1ccccc1                 0.000
C[Si](C)(CC=O)COc1ccncc1                 1.484
C[Si](C)(C)C[C@@](O)(C#N)c1ccco1         1.649
CN(C[SiH3])C(=O)COc1ccccc1               2.326
C[Si](C)(C)[C@@H](c1ccccc1)[N+](=O)[O-]  3.008